Computed tautomeric equilibria (gas phase, 298.15 K, ±0.02 eV)

tautomer A            tautomer B            ΔH (A to B) (eV)  ΔG (A to B) (eV)
CC(=O)c1cccc(OCCO)c1  C=C(O)c1cccc(OCCO)c1  0.561             0.579
CC(=O)c1cccc(OCCl)c1  C=C(O)c1cccc(OCCl)c1  0.534             0.549
CC(=O)c1cccc(OCF)c1   C=C(O)c1cccc(OCF)c1   0.532             0.546
CC(=O)c1cccc(OCN)c1   C=C(O)c1cccc(OCN)c1   0.555             0.558